**Conformers, calculated (gas phase, atoms numbered as in the SMILES, hydrogens last, ±0.004 eV)**

C/N=C(/C#N)Cc1ccc(C(F)(F)F)cc1:

conformer: shape, ΔE (eV)
1: N2-C3-C6-C7 -91°; C3-C6-C7-C8 -69°; C9-C10-C11-F12 116°, 0.000
2: N2-C3-C6-C7 -72°; C3-C6-C7-C8 -56°; C9-C10-C11-F12 128°, 0.001
3: N2-C3-C6-C7 -114°; C3-C6-C7-C8 -89°; C9-C10-C11-F12 -96°, 0.002

C/N=C(/C#N)Cc1cccs1:

1: N2-C3-C6-C7 -105°; C3-C6-C7-C8 -88°, 0.000
2: N2-C3-C6-C7 104°; C3-C6-C7-C8 87°, 0.000
3: N2-C3-C6-C7 75°; C3-C6-C7-C8 -113°, 0.023

C/N=C(\C#N)Cc1cccs1:

1: N2-C3-C6-C7 117°; C3-C6-C7-C8 107°, 0.000
2: N2-C3-C6-C7 116°; C3-C6-C7-C8 -69°, 0.023

C/N=C(\C)C(=O)OC:

1: N2-C3-C5-O6 -177°; C3-C5-O7-C8 -180°, 0.000
2: N2-C3-C5-O6 -138°; C3-C5-O7-C8 13°, 0.286

C/N=C(/C)C1CCC1:

1: N2-C3-C5-C6 -173°, 0.000
2: N2-C3-C5-C6 180°, 0.056
3: N2-C3-C5-C6 -56°, 0.139
4: N2-C3-C5-C6 53°, 0.215

C/N=C(/C)C=O:

1: N2-C3-C5-O6 -178°, 0.000
2: N2-C3-C5-O6 -26°, 0.050